**Calculated geometry and vibrations (gas phase, Å, at the energy minimum)**

**CC[C@H]1CCC=C[C@@H]1c1ccc([N+](=O)[O-])cc1, C14H17NO2**

Frequencies (harmonic, cm-1): 31, 42, 53, 61, 79, 125, 144, 183, 209, 231, 253, 294, 316, 363, 394, 412, 418, 448, 472, 526, 540, 563, 637, 651, 709, 714, 737, 771, 774, 822, 852, 866, 871, 878, 904, 948, 968, 981, 986, 995, 998, 1015, 1035, 1072, 1073, 1107, 1120, 1134, 1138, 1150, 1197, 1199, 1220, 1230, 1258, 1280, 1288, 1308, 1336, 1341, 1354, 1362, 1379, 1386, 1394, 1397, 1417, 1427, 1449, 1483, 1494, 1497, 1508, 1516, 1532, 1583, 1647, 1654, 1701, 2989, 3001, 3015, 3018, 3025, 3039, 3065, 3066, 3091, 3112, 3121, 3150, 3172, 3184, 3185, 3233, 3234
Zero-point energy: 751 kJ/mol
Entropy at 298.15 K (vibrations below 60 cm^-1 counted as 60): 525.3 J/(mol K)
Rotational constants (GHz): 0.968, 0.231, 0.210

34
CC[C@H]1CCC=C[C@@H]1c1ccc([N+](=O)[O-])cc1
H 1.3003 -3.0600 -2.0738
C -1.3155 1.6679 -0.3571
H 1.6206 -0.9086 2.3094
C -1.3675 2.7399 -1.4377
C -1.3383 -1.8061 0.4529
H 1.7328 -1.0140 -0.7240
H 2.3927 3.1599 2.0980
C 0.6235 2.6107 0.9850
H -0.7057 0.2666 1.8252
H 3.2272 0.8582 2.4879
C -0.6192 -3.3768 -1.1881
H -2.4964 -3.5191 -0.1804
H -2.3726 2.8287 -1.8474
O -1.9137 -5.1886 -1.7822
H -1.7035 0.7341 -0.7698
C 0.5755 -2.6935 -1.3643
H -1.9783 1.9401 0.4704
C 1.4123 0.0501 1.8484
C -0.1517 -1.0901 0.3020
C 2.0812 2.4035 1.3752
C 0.1085 0.1681 1.0969
C 0.0839 1.4191 0.1994
H -2.0824 -1.4603 1.1580
C -1.5832 -2.9557 -0.2879
O -0.0174 -4.9177 -2.7924
H 0.5231 3.5271 0.4037
H -1.0818 3.7191 -1.0570
N -0.8688 -4.5857 -1.9803
C 2.3022 1.0381 1.9536
H -0.6946 2.4909 -2.2591
H 0.7619 1.2332 -0.6433
H 2.7260 2.5388 0.5012
H 0.0174 2.7347 1.8880
C 0.8013 -1.5525 -0.6101

**c1ccc2ncc(CNc3cn[nH]n3)cc2c1, C12H11N5**

Frequencies (harmonic, cm-1): 23, 30, 61, 90, 150, 184, 192, 292, 308, 351, 412, 419, 428, 456, 479, 488, 532, 573, 588, 621, 667, 698, 722, 732, 750, 767, 782, 803, 824, 878, 899, 928, 961, 978, 982, 985, 999, 1002, 1033, 1037, 1099, 1145, 1151, 1168, 1191, 1198, 1214, 1242, 1259, 1285, 1300, 1362, 1371, 1387, 1402, 1408, 1419, 1458, 1475, 1488, 1499, 1538, 1558, 1604, 1614, 1650, 1670, 3068, 3124, 3127, 3176, 3182, 3189, 3202, 3211, 3275, 3590, 3696
Zero-point energy: 581 kJ/mol
Entropy at 298.15 K (vibrations below 60 cm^-1 counted as 60): 477.8 J/(mol K)
Rotational constants (GHz): 0.934, 0.282, 0.244

28
c1ccc2ncc(CNc3cn[nH]n3)cc2c1
C -2.3992 -1.4041 2.3746
C -0.2263 -0.7700 -1.1254
C 0.4499 -0.4909 -2.4418
H -0.0260 -1.0654 -3.2359
C -0.3429 -1.4635 3.6453
H 1.4744 -1.1944 2.5532
H -2.2059 -0.7839 -1.9989
H 1.4957 -0.7863 -2.3967
H 0.1513 -1.5722 4.6003
N 2.6676 2.6085 -0.9167
N 2.2081 1.4452 -1.3839
H 1.5433 -0.8230 0.0656
C 1.1506 1.8131 -2.1037
C -1.6406 -0.8680 -1.0745
H 0.2875 3.8661 -2.4675
N 0.4029 0.9130 -2.8432
N -2.3453 -1.0662 0.0133
C -1.7528 -1.5384 3.5760
N 1.9973 3.6867 -1.2600
H -2.3220 -1.7046 4.4796
C 1.0155 3.2124 -2.0229
C -1.6600 -1.1886 1.1877
H -3.4755 -1.4593 2.2963
C -0.2471 -1.1133 1.2549
H -0.5328 1.2459 -3.0133
C 0.4633 -0.8974 0.0516
C 0.3949 -1.2545 2.5091
H 3.4739 2.6529 -0.3231

**CC(=O)COc1cnc([Si](C)(C)C)nn1, C9H15N3O2Si**

Frequencies (harmonic, cm-1): 15, 36, 42, 66, 88, 98, 130, 143, 149, 158, 168, 181, 186, 205, 234, 266, 305, 325, 354, 381, 408, 461, 498, 552, 625, 639, 660, 681, 682, 708, 711, 762, 776, 812, 822, 842, 869, 872, 874, 887, 952, 978, 1055, 1078, 1098, 1115, 1210, 1239, 1256, 1287, 1290, 1297, 1312, 1340, 1387, 1405, 1433, 1454, 1458, 1461, 1466, 1468, 1472, 1478, 1479, 1487, 1563, 1604, 1799, 3029, 3030, 3033, 3043, 3065, 3112, 3113, 3114, 3116, 3118, 3120, 3122, 3126, 3166, 3180
Zero-point energy: 617 kJ/mol
Entropy at 298.15 K (vibrations below 60 cm^-1 counted as 60): 569.3 J/(mol K)
Rotational constants (GHz): 1.172, 0.258, 0.240

30
CC(=O)COc1cnc([Si](C)(C)C)nn1
H -1.4336 2.4950 -3.5344
H -2.2358 2.0398 -2.0260
H -0.7958 -5.3648 0.9236
C -0.4707 -2.5192 2.8706
H -2.0122 -4.0705 0.9642
C 1.7149 1.8208 -2.7510
O 0.9114 -3.4883 1.1885
O 0.4279 -1.4253 2.8770
N 1.2802 1.2217 0.6772
C -1.3645 1.8542 -2.6541
C 0.2724 3.9253 -1.0586
C -0.1387 -3.5276 1.7804
H -1.5014 -2.1830 2.7585
N -0.6499 0.0726 -0.1189
H 2.0947 0.5087 2.4401
H 2.6223 1.9377 -2.1576
C 0.3499 -0.6167 1.8093
C -1.2043 -4.5528 1.5160
N -0.6056 -0.7771 0.9277
H -0.6050 4.1497 -0.4509
H -1.4095 0.8151 -2.9791
H -1.6226 -4.9352 2.4471
C 0.2677 1.0237 -0.2217
H 0.3134 4.6516 -1.8716
H 1.1574 4.0597 -0.4363
H -0.3537 -3.0009 3.8407
H 1.6906 0.8006 -3.1355
C 1.3173 0.4014 1.6943
H 1.7769 2.5005 -3.6022
Si 0.2065 2.1833 -1.7175

**C=CO[C@H](/C=C\C1CCC1)C(=O)O, C10H14O3**

Frequencies (harmonic, cm-1): 31, 50, 69, 83, 99, 134, 154, 173, 224, 274, 306, 326, 395, 485, 490, 575, 613, 616, 646, 676, 715, 719, 768, 795, 802, 865, 906, 915, 938, 952, 965, 980, 989, 995, 1035, 1042, 1084, 1108, 1177, 1206, 1219, 1224, 1238, 1248, 1257, 1270, 1280, 1282, 1294, 1329, 1355, 1366, 1370, 1442, 1452, 1483, 1492, 1517, 1681, 1704, 1843, 3053, 3059, 3070, 3077, 3086, 3116, 3128, 3138, 3141, 3178, 3182, 3217, 3272, 3745
Zero-point energy: 593 kJ/mol
Entropy at 298.15 K (vibrations below 60 cm^-1 counted as 60): 481.4 J/(mol K)
Rotational constants (GHz): 1.493, 0.426, 0.402

27
C=CO[C@H](/C=C\C1CCC1)C(=O)O
C -0.2204 -1.0896 -1.1268
H -1.4660 2.4817 0.1111
H -2.4592 -0.5270 2.4648
C -2.1566 1.6589 0.2736
H -0.5904 0.4107 1.0859
C 3.7639 -0.8570 0.3823
H -2.2964 1.9834 2.4309
C -1.3684 -0.6620 -0.5962
C -2.8881 1.5463 1.6284
H 3.2283 0.0085 0.7404
C 1.1443 -0.7050 -0.6331
O 2.1472 0.6741 -2.3565
H -2.2901 -0.9955 -1.0635
C 3.2770 -1.7224 -0.5041
H -3.5242 -0.4617 1.0462
O 2.0473 -1.6982 -1.1020
H -0.2209 -1.7382 -1.9935
H -2.8584 1.6013 -0.5589
C -1.5291 0.2659 0.5513
H 1.1777 -0.6477 0.4547
H -3.9063 1.9218 1.6916
C 1.5138 0.6790 -1.1758
H 2.3456 -0.2437 -2.5848
H 4.7598 -1.0257 0.7583
O 1.2112 1.6934 -0.6148
H 3.8433 -2.5698 -0.8605
C -2.6849 0.0185 1.5512

**CC(=O)/C=N/C(=O)C[C@H]1CO1, C7H9NO3**

Frequencies (harmonic, cm-1): 31, 56, 80, 107, 119, 136, 152, 173, 250, 356, 396, 455, 497, 508, 564, 635, 762, 781, 828, 862, 894, 933, 960, 986, 1030, 1060, 1077, 1101, 1160, 1172, 1190, 1252, 1284, 1298, 1347, 1360, 1404, 1442, 1469, 1476, 1483, 1534, 1698, 1761, 1773, 3057, 3069, 3113, 3125, 3126, 3129, 3145, 3174, 3227
Zero-point energy: 407 kJ/mol
Entropy at 298.15 K (vibrations below 60 cm^-1 counted as 60): 449.7 J/(mol K)
Rotational constants (GHz): 2.094, 0.611, 0.549

20
CC(=O)/C=N/C(=O)C[C@H]1CO1
H -2.1807 -1.5947 2.4896
H 2.0936 2.4052 -2.5637
H -1.1561 -1.9876 3.9005
C 1.3275 0.4078 -2.0656
C 0.0804 -0.4317 -1.9222
C -0.8654 0.2155 -0.9364
O -1.5883 1.1401 -1.2164
N -0.8940 -0.3918 0.3326
H -0.4227 -0.5114 -2.8856
H -0.6939 -2.4818 2.2486
C -0.4162 -0.4141 2.6890
H 0.3475 -1.4296 -1.5785
H 0.2214 1.1186 1.2329
O 1.7218 1.1362 -0.8988
C -0.3357 0.1861 1.3164
C 1.2999 1.8667 -2.0640
H 2.1501 -0.0799 -2.5755
O 0.1195 0.1755 3.6027
H 0.3516 2.3761 -1.9590
C -1.1603 -1.7050 2.8532